## Computed isomers (gas phase, 298.15 K)

### C12H12N4O (±1.1 kJ/mol)

isomer	relative enthalpy (kJ/mol)
COc1nccc(/C=C/c2nnccc2C)n1	0.0
COc1nccc(/C=C\c2nnccc2C)n1	19.7

### C8H10FN (±1.9 kJ/mol)

isomer	relative enthalpy (kJ/mol)
CC(C)c1cccc(F)n1	0.0
CC(C)c1ccnc(F)c1	8.2
CC(C)c1ccc(F)nc1	11.7
CC(C)c1cc(F)ccn1	20.8
CC(C)c1ccc(F)cn1	31.0

### C4H9NO5S2 (±2 kJ/mol)

isomer	relative enthalpy (kJ/mol)
CSCNC(=O)COS(=O)(=O)O	0.0
CS(=O)(=O)C[C@@H](N=O)S(C)(=O)=O	330.1

### C7H10BBrF3NO4 (±1.1 kJ/mol)

isomer	relative enthalpy (kJ/mol)
O=[N+]([O-])[C@@H]1CC[C@@H](Br)C[C@@]1(B(O)O)C(F)(F)F	0.0
O=[N+]([O-])[C@@H]1CC[C@H](Br)C[C@@]1(B(O)O)C(F)(F)F	5.9
O=[N+]([O-])[C@@H]1CC[C@@H](Br)C[C@]1(B(O)O)C(F)(F)F	9.3
O=[N+]([O-])[C@@H]1CC[C@H](Br)C[C@]1(B(O)O)C(F)(F)F	28.7

### C8H13NO3 (±0.9 kJ/mol)

isomer	relative enthalpy (kJ/mol)
C=C[C@@H](CO)C[C@@H](C=C)[N+](=O)[O-]	0.0
C=C[C@@H](CO)C[C@H](C=C)[N+](=O)[O-]	0.2

### C12H22N2S2 (±3 kJ/mol)

isomer	relative enthalpy (kJ/mol)
CS[C@@]12C[C@@H]3CCCC[C@H]3N[C@H]1CSCN2	0.0
C1C[C@@H](NC[C@@H]2CS[C@@H]3CSCC[C@@H]23)CN1	56.2
C1CC[C@@H]2CCNCS[C@@]23CCS[C@H]3NC1	89.1